**Tautomeric equilibria (computed, gas phase, 298.15 K, ±3 kJ/mol)**

tautomer A	tautomer B	ΔH (A to B) (kJ/mol)	ΔG (A to B) (kJ/mol)
CC(=O)c1c[nH]c2cc(C(=O)O)ccc12	CC(O)=C1C=Nc2cc(C(=O)O)ccc21	68	69
CC(=O)c1c[nH]c2cc(C(=O)O)ccc12	C=C(O)C1=c2ccc(=C(O)O)cc2N=C1	230	232
CC(=O)c1c[nH]c2cc(C(=O)O)ccc12	C=C(O)C1=C2C=CC(C(=O)O)C=C2N=C1	205	206
CC(=O)c1c[nH]c2cc(C(=O)O)ccc12	CC(=O)C1C=Nc2cc(C(=O)O)ccc21	68	68